## Computed vibrations (gas phase, harmonic)

### CC(=O)OB(O)/C(N)=C/c1ncno1, C6H8BN3O4

Frequencies (harmonic, cm-1): 40, 55, 70, 83, 109, 114, 126, 181, 228, 304, 312, 318, 336, 372, 425, 499, 555, 598, 641, 671, 684, 724, 770, 790, 798, 812, 837, 908, 921, 923, 977, 1016, 1025, 1074, 1077, 1119, 1184, 1215, 1264, 1282, 1303, 1366, 1408, 1420, 1457, 1477, 1486, 1525, 1593, 1627, 1661, 1785, 3067, 3141, 3188, 3243, 3269, 3537, 3673, 3717
Zero-point energy: 100.6 kcal/mol
Entropy at 298.15 K (vibrations below 60 cm^-1 counted as 60): 489.3 J/(mol K)
Rotational constants (GHz): 1.665, 0.304, 0.257

### CC(=O)OB(O)/C(N)=C\c1ncno1, C6H8BN3O4

Frequencies (harmonic, cm-1): 27, 44, 62, 88, 112, 115, 119, 179, 230, 246, 282, 342, 375, 398, 420, 464, 493, 593, 610, 634, 637, 663, 765, 768, 801, 820, 843, 898, 906, 923, 978, 1011, 1034, 1070, 1076, 1118, 1198, 1211, 1273, 1278, 1294, 1371, 1389, 1416, 1468, 1477, 1486, 1534, 1602, 1646, 1677, 1779, 3066, 3140, 3186, 3197, 3267, 3583, 3679, 3701
Zero-point energy: 100.2 kcal/mol
Entropy at 298.15 K (vibrations below 60 cm^-1 counted as 60): 491.0 J/(mol K)
Rotational constants (GHz): 0.914, 0.542, 0.404